Isomers (calculated, isolated molecules, 298.15 K)

**C7H8N2OS (±2 kJ/mol)**

isomer	enthalpy above the lowest of these (kJ/mol)
C#CCc1cc([S@](C)=O)n[nH]1	342.8
C#CCc1cc([S@](C)=O)[nH]n1	342.7
N[C@H]1NC(=O)[C@H]1c1cccs1	76.1
CSc1nccc(C(C)=O)n1	48.3
CSc1cccnc1C(N)=O	8.4
CC(=O)Nc1cccnc1S	0.0

**C15H27NO3S (±1.3 kJ/mol)**

isomer	enthalpy above the lowest of these (kJ/mol)
CCS[C@]12CCCO[C@]1(NC(C)=O)C[C@H](C(C)(C)C)O2	48.5
CCS[C@]12CCCO[C@]1(NC(C)=O)C[C@@H](C(C)(C)C)O2	39.6
CCS[C@]12CCCO[C@@]1(NC(C)=O)C[C@H](C(C)(C)C)O2	3.7
CCS[C@]12CCCO[C@@]1(NC(C)=O)C[C@@H](C(C)(C)C)O2	0.0

**C8H11NO3 (±0.9 kJ/mol)**

isomer	enthalpy above the lowest of these (kJ/mol)
CC(=O)N/C(=C/C(=O)O)C1CC1	26.9
CC(=O)N/C(=C\C(=O)O)C1CC1	0.0

**C9H9F3O2 (±1 kJ/mol)**

isomer	enthalpy above the lowest of these (kJ/mol)
COC(=O)/C=C/C=C\C=C/C(F)(F)F	19.5
COC(=O)/C=C/C=C/C=C\C(F)(F)F	11.6
COC(=O)/C=C/C=C\C=C\C(F)(F)F	7.1
COC(=O)/C=C/C=C/C=C/C(F)(F)F	0.0

**C10H11NO2 (±1 kJ/mol)**

isomer	enthalpy above the lowest of these (kJ/mol)
Cc1ccc([C@H]2O[C@H]2C(N)=O)cc1	6.2
Cc1ccc([C@H]2O[C@@H]2C(N)=O)cc1	0.0

**C15H25N5S (±1.3 kJ/mol)**

isomer	enthalpy above the lowest of these (kJ/mol)
Nc1cc(CS[C@]23CCCC[C@@H]2CCCCNC3)nnn1	0.5
Nc1cc(CS[C@]23CCCC[C@H]2CCCCNC3)nnn1	0.0

**C6H9FO (±0.8 kJ/mol)**

isomer	enthalpy above the lowest of these (kJ/mol)
C=C(C)/C=C(/O)CF	8.0
C=C(C)/C=C(\O)CF	0.0

**C8H14N2OS3 (±1 kJ/mol)**

isomer	enthalpy above the lowest of these (kJ/mol)
ON[C@H]1C[C@H](N[C@]23CCS[C@H]2C3)SS1	4.2
ON[C@H]1C[C@@H](N[C@]23CCS[C@H]2C3)SS1	2.7
ON[C@H]1C[C@H](N[C@@]23CCS[C@@H]2C3)SS1	0.0